**Reaction enthalpies from bond strengths (calculated, gas phase, 298.15 K, bond dissociation enthalpies in kJ/mol, machine-learned potential, ±2 kJ/mol)**

CC(CCl)C(F)(F)F + S (hydrogen sulfide) -> FC(F)(F)C(CS)CCl + [H][H] (hydrogen)
Broken: C-H in CC(CCl)C(F)(F)F 431.1, S-H in S (hydrogen sulfide) 380.5
Formed: C-S in FC(F)(F)C(CS)CCl 311.3, H-H in [H][H] (hydrogen) 435.4
ΔH = 811.6 - 746.7 = 64.9 kJ/mol

CC(CF)C(F)(F)F + ClCl (chlorine) -> CC(Cl)C(F)(F)F + FCCl
Broken: C-C in CC(CF)C(F)(F)F 380.9, Cl-Cl in ClCl (chlorine) 242.0
Formed: C-Cl in CC(Cl)C(F)(F)F 342.8, C-Cl in FCCl 355.1
ΔH = 622.9 - 697.9 = -75.0 kJ/mol